# Calculated vibrations (gas phase, harmonic)

## CS(=O)(=O)c1nc(O)co1, C4H5NO4S

Harmonic vibrations (cm^-1): 12, 107, 145, 194, 275, 293, 300, 301, 335, 406, 454, 520, 559, 658, 710, 718, 733, 786, 956, 980, 994, 1019, 1120, 1170, 1198, 1258, 1339, 1359, 1397, 1398, 1453, 1458, 1552, 1693, 3069, 3174, 3195, 3324, 3834
Zero-point energy: 266 kJ/mol
Entropy at 298.15 K (vibrations below 60 cm^-1 counted as 60): 400.7 J/(mol K)
Rotational constants (GHz): 2.739, 0.770, 0.683

## CCN(C)/C=C/[S@](C)=O, C6H13NOS

Harmonic vibrations (cm^-1): 50, 58, 110, 133, 140, 209, 232, 241, 266, 288, 321, 373, 417, 448, 513, 526, 691, 729, 789, 802, 859, 946, 969, 972, 994, 1089, 1104, 1115, 1140, 1152, 1194, 1292, 1303, 1324, 1352, 1390, 1415, 1429, 1452, 1459, 1468, 1492, 1494, 1500, 1514, 1524, 1671, 2991, 3038, 3040, 3048, 3078, 3094, 3121, 3124, 3130, 3146, 3154, 3163, 3203
Zero-point energy: 492 kJ/mol
Entropy at 298.15 K (vibrations below 60 cm^-1 counted as 60): 440.1 J/(mol K)
Rotational constants (GHz): 2.852, 0.647, 0.576

## CC(C)(O)CS, C4H10OS

Harmonic vibrations (cm^-1): 116, 210, 221, 253, 285, 326, 342, 401, 445, 455, 522, 715, 791, 797, 926, 941, 964, 1006, 1029, 1147, 1169, 1260, 1283, 1305, 1383, 1409, 1423, 1457, 1485, 1498, 1505, 1517, 2709, 3036, 3044, 3066, 3114, 3124, 3127, 3130, 3132, 3765
Zero-point energy: 358 kJ/mol
Entropy at 298.15 K (vibrations below 60 cm^-1 counted as 60): 355.6 J/(mol K)
Rotational constants (GHz): 4.644, 1.766, 1.732

## O=C(Oc1cnoc1)[C@H]1[C@H]2COCC[C@H]2[C@H]2NCCC[C@@H]21, C15H20N2O4

Harmonic vibrations (cm^-1): 21, 32, 39, 69, 75, 105, 133, 145, 170, 182, 228, 241, 276, 330, 336, 359, 365, 380, 406, 437, 455, 473, 504, 568, 599, 604, 620, 658, 679, 710, 767, 795, 808, 820, 832, 844, 859, 876, 884, 889, 905, 917, 924, 946, 957, 983, 1002, 1016, 1030, 1039, 1058, 1071, 1094, 1110, 1130, 1138, 1142, 1150, 1163, 1168, 1179, 1187, 1197, 1209, 1224, 1233, 1252, 1264, 1270, 1280, 1292, 1300, 1317, 1324, 1340, 1341, 1354, 1361, 1373, 1380, 1388, 1398, 1408, 1420, 1423, 1425, 1436, 1480, 1487, 1488, 1493, 1496, 1510, 1522, 1530, 1651, 1806, 2882, 2938, 2998, 3010, 3016, 3042, 3043, 3044, 3058, 3065, 3076, 3081, 3083, 3088, 3094, 3103, 3110, 3261, 3330, 3508
Zero-point energy: 911 kJ/mol
Entropy at 298.15 K (vibrations below 60 cm^-1 counted as 60): 563.3 J/(mol K)
Rotational constants (GHz): 0.531, 0.188, 0.151